# Computed reaction enthalpies from bond strengths (isolated molecules, 298.15 K, bond dissociation enthalpies in kJ/mol, ±2 kJ/mol)

COCNc1cccc([N+](=O)[O-])c1 + Br → COCBr + Nc1cccc([N+](=O)[O-])c1; broken C-N in COCNc1cccc([N+](=O)[O-])c1 320, Br-H in Br 365; formed C-Br in COCBr 290, N-H in Nc1cccc([N+](=O)[O-])c1 389; ΔH 685 - 679 = 6 kJ/mol

CCC(CC(C)C)=NO + OO → CO + CCC(CC(C)O)=NO; broken C-C in CCC(CC(C)C)=NO 371, O-O in OO 210; formed C-O in CO 384, C-O in CCC(CC(C)O)=NO 409; ΔH 581 - 793 = -212 kJ/mol

COCC=C(O)CC1CCC1 + O → OCC=C(O)CC1CCC1 + CO; broken C-O in COCC=C(O)CC1CCC1 305, O-H in O 496; formed C-O in OCC=C(O)CC1CCC1 336, O-H in CO 438; ΔH 801 - 774 = 27 kJ/mol